Calculated positions (bohr) and forces (hartree/bohr, ±0.00018), a distorted molecule. Atoms in the order of the SMILES, hydrogens last

CC(=O)O[C@@H](CC(=O)O)Cc1cccs1

Energy above the relaxed shape: 0.0136 hartree

{"atoms": ["C", "C", "O", "O", "C", "C", "C", "O", "O", "C", "C", "C", "C", "C", "S", "H", "H", "H", "H", "H", "H", "H", "H", "H", "H", "H", "H"],
 "positions": [[4.675, -4.852, 3.144], [1.933, -4.173, 2.929], [0.29, -4.819, 4.363], [1.525, -2.706, 0.888], [-1.049, -1.916, 0.456], [-1.637, 0.257, 2.233], [-4.312, 1.171, 2.009], [-5.944, 0.245, 0.721], [-4.723, 3.206, 3.48], [-1.218, -1.253, -2.341], [0.103, 1.14, -3.063], [-1.0, 3.351, -3.825], [0.776, 5.301, -4.346], [3.206, 4.53, -3.97], [3.342, 1.453, -2.971], [5.787, -3.137, 3.371], [4.946, -6.088, 4.752], [5.301, -5.775, 1.417], [-2.293, -3.504, 0.86], [-0.523, 1.652, 1.922], [-1.35, -0.346, 4.181], [-6.477, 3.653, 3.257], [-3.207, -1.055, -2.818], [-0.472, -2.854, -3.405], [-3.023, 3.556, -4.013], [0.273, 7.175, -4.974], [4.919, 5.601, -4.215]],
 "forces": [[-0.0002, 0.0004, -0.0007], [0.0008, 0.0001, -0.0001], [-0.0006, -0.0003, 0.0005], [0.0002, 0.0004, -0.0002], [-0.0021, -0.003, 0.0003], [-0.0727, -0.0899, 0.0205], [-0.0017, -0.0023, 0.0004], [-0.0003, 0.0004, 0.0], [0.0009, -0.0001, -0.0001], [0.001, -0.0002, 0.0003], [-0.0001, 0.0002, 0.0001], [0.0, 0.0004, 0.0002], [-0.0006, 0.0001, -0.0002], [0.0006, -0.0002, 0.0001], [0.0001, 0.0002, 0.0001], [-0.0001, -0.0001, 0.0], [0.0001, -0.0004, 0.0005], [0.0, 0.0, 0.0], [0.0005, 0.0002, -0.0003], [0.0766, 0.0955, -0.0214], [-0.0014, -0.0015, 0.0002], [-0.0004, 0.0002, -0.0001], [-0.0005, 0.0001, -0.0001], [-0.0002, 0.0001, 0.0001], [-0.0001, -0.0001, 0.0], [0.0, -0.0002, 0.0001], [-0.0001, -0.0001, 0.0]]}